Deprotonation enthalpies, computed (isolated molecules, 298.15 K, from a machine-learned potential, ±0.02 eV)

NC=CC1CC1:

| ion formed | atom | deprotonation enthalpy (eV) |
| --- | --- | --- |
| [NH-]C=CC1CC1 | N | 16.167 |

c1ncc2[nH]nnc2n1:

| ion formed | atom | deprotonation enthalpy (eV) |
| --- | --- | --- |
| c1ncc2[n-]nnc2n1 | N | 13.992 |

OB(O)c1nn[nH]n1:

| ion formed | atom | deprotonation enthalpy (eV) |
| --- | --- | --- |
| OB(O)c1nn[n-]n1 | N | 14.444 |
| [O-]B(O)c1nn[nH]n1 | O | 15.018 |